Bond lengths and angles of N#C[C@H]1CC[C@H]2[C@H](CC[C@H]3CCc4cn[nH]c43)[C@@H](O)NC[C@H]2N1, computed (gas phase, atoms numbered as in the SMILES, hydrogens last)

bond	length (Å)
N1#C2	1.156
C2-C3	1.469
C3-C4	1.544
C4-C5	1.521
C5-C6	1.537
C6-C7	1.533
C7-C8	1.533
C8-C9	1.532
C9-C10	1.538
C10-C11	1.564
C11-C12	1.558
C12-C13	1.498
C13:C14	1.409
C14:N15	1.337
N15:N16	1.356
N16:C17	1.347
C7-C18	1.535
C18-O19	1.448
C18-N20	1.434
N20-C21	1.457
C21-C22	1.525
C22-N23	1.458
N23-C3	1.467
C22-C6	1.553
C17-C10	1.494
C17:C13	1.369

angle	value (degrees)
N1-C2-C3	177.8
C2-C3-C4	109.6
C2-C3-N23	108.7
C4-C3-N23	113.1
C3-C4-C5	109.0
C4-C5-C6	110.4
C5-C6-C7	111.8
C5-C6-C22	109.1
C7-C6-C22	109.9
C6-C7-C8	112.6
C6-C7-C18	110.9
C8-C7-C18	111.6
C7-C8-C9	116.2
C8-C9-C10	115.1